## Calculated conformers (gas phase, atoms numbered as in the SMILES, hydrogens last, ±0.1 kcal/mol)

### CC(=O)Nc1cc(OC(C)=O)n[nH]1

conformer: shape | relative energy (kcal/mol)
- 1: C1-C2-N4-C5 -180°; C2-N4-C5-C6 180°; C6-C7-O8-C9 0°; C7-O8-C9-C10 -180°; hydrogen bond N13-H···O3 2.07 Å | 0.00
- 2: C1-C2-N4-C5 179°; C2-N4-C5-C6 -178°; C6-C7-O8-C9 118°; C7-O8-C9-C10 -6°; hydrogen bond N13-H···O3 2.06 Å | 3.40
- 3: C1-C2-N4-C5 -177°; C2-N4-C5-C6 -3°; C6-C7-O8-C9 -13°; C7-O8-C9-C10 -179° | 6.41
- 4: C1-C2-N4-C5 0°; C2-N4-C5-C6 0°; C6-C7-O8-C9 0°; C7-O8-C9-C10 180° | 6.81
- 5: C1-C2-N4-C5 1°; C2-N4-C5-C6 179°; C6-C7-O8-C9 0°; C7-O8-C9-C10 -180° | 7.63

### CC(=O)Nc1cc([N+](=O)[O-])n[nH]1

- 1: C1-C2-N4-C5 -180°; C2-N4-C5-C6 179°; C6-C7-N8-O9 0°; hydrogen bond N12-H···O3 2.04 Å | 0.00
- 2: C1-C2-N4-C5 -178°; C2-N4-C5-C6 0°; C6-C7-N8-O9 180° | 5.93
- 3: C1-C2-N4-C5 -1°; C2-N4-C5-C6 0°; C6-C7-N8-O9 0° | 7.60

### CC(=O)Oc1cc(C#N)n[nH]1

- 1: C1-C2-O4-C5 179°; C2-O4-C5-C6 -180°; hydrogen bond N11-H···O3 2.06 Å | 0.00
- 2: C1-C2-O4-C5 180°; C2-O4-C5-C6 0° | 1.53
- 3: C1-C2-O4-C5 1°; C2-O4-C5-C6 81° | 6.55

### CC(=O)Oc1cc(C(N)=O)n[nH]1

- 1: C1-C2-O4-C5 -180°; C2-O4-C5-C6 180°; C6-C7-C8-N9 180°; C7-C8-N9-H17 179°; hydrogen bond N12-H···O3 2.06 Å | 0.00
- 2: C1-C2-O4-C5 180°; C2-O4-C5-C6 -1°; C6-C7-C8-N9 -179°; C7-C8-N9-H17 -178° | 2.15
- 3: C1-C2-O4-C5 -2°; C2-O4-C5-C6 -77°; C6-C7-C8-N9 -179°; C7-C8-N9-H17 -1° | 5.98
- 4: C1-C2-O4-C5 180°; C2-O4-C5-C6 -179°; C6-C7-C8-N9 -20°; C7-C8-N9-H17 -24°; hydrogen bond N12-H···O3 2.07 Å | 6.50

### CC(=O)Oc1cc(C=O)[nH]n1

- 1: C1-C2-O4-C5 -180°; C2-O4-C5-C6 0°; C6-C7-C8-O9 -180° | 0.00
- 2: C1-C2-O4-C5 -180°; C2-O4-C5-C6 0°; C6-C7-C8-O9 0° | 3.18
- 3: C1-C2-O4-C5 5°; C2-O4-C5-C6 -116°; C6-C7-C8-O9 179° | 4.10
- 4: C1-C2-O4-C5 -3°; C2-O4-C5-C6 113°; C6-C7-C8-O9 0° | 6.97

### CC(=O)Oc1cc(CO)n[nH]1

- 1: C1-C2-O4-C5 180°; C2-O4-C5-C6 180°; C6-C7-C8-O9 178°; C7-C8-O9-H18 3°; hydrogen bond O9-H···N10 2.06 Å; hydrogen bond N11-H···O3 2.08 Å | 0.00
- 2: C1-C2-O4-C5 179°; C2-O4-C5-C6 -180°; C6-C7-C8-O9 64°; C7-C8-O9-H18 57°; hydrogen bond N11-H···O3 2.07 Å | 0.31
- 3: C1-C2-O4-C5 -179°; C2-O4-C5-C6 -1°; C6-C7-C8-O9 -175°; C7-C8-O9-H18 -7°; hydrogen bond O9-H···N10 2.07 Å | 1.47
- 4: C1-C2-O4-C5 180°; C2-O4-C5-C6 -180°; C6-C7-C8-O9 2°; C7-C8-O9-H18 180°; hydrogen bond N11-H···O3 2.08 Å | 1.83